Geometry and vibrations, calculated (isolated molecules, Å, at the energy minimum):

**c1ncc2cc[nH]c2n1, C6H5N3**

Vibrational wavenumbers, cm⁻¹: 218, 233, 410, 428, 485, 567, 609, 624, 650, 739, 787, 813, 881, 911, 914, 940, 994, 1082, 1108, 1132, 1220, 1269, 1284, 1335, 1384, 1432, 1451, 1505, 1549, 1617, 1648, 3173, 3197, 3258, 3276, 3682
Zero-point energy: 280 kJ/mol
Entropy at 298.15 K (vibrations below 60 cm^-1 counted as 60): 326.5 J/(mol K)
Rotational constants (GHz): 4.107, 1.721, 1.213

14
c1ncc2cc[nH]c2n1 C6H5N3
C -0.846 1.485 -1.616
N 0.190 2.149 -1.078
C 0.878 1.538 -0.114
C 0.531 0.262 0.317
C 0.986 -0.697 1.279
C 0.155 -1.774 1.170
N -0.795 -1.540 0.193
C -0.581 -0.305 -0.339
N -1.290 0.269 -1.305
H -1.384 2.004 -2.397
H 1.712 2.082 0.311
H 1.813 -0.605 1.961
H 0.155 -2.701 1.714
H -1.523 -2.167 -0.095

**c1ncc2ccc(CC3CCCCC3)nc2n1, C14H17N3**

Vibrational wavenumbers, cm⁻¹: 21, 42, 46, 120, 139, 170, 225, 245, 278, 290, 330, 391, 421, 426, 444, 456, 479, 511, 540, 559, 591, 637, 706, 756, 793, 799, 801, 836, 842, 858, 868, 910, 925, 946, 948, 957, 979, 992, 994, 1011, 1055, 1074, 1094, 1102, 1104, 1128, 1140, 1153, 1196, 1213, 1215, 1242, 1284, 1288, 1296, 1300, 1313, 1327, 1346, 1364, 1376, 1386, 1388, 1390, 1397, 1401, 1406, 1425, 1482, 1483, 1487, 1491, 1493, 1497, 1510, 1513, 1587, 1637, 1654, 2996, 3002, 3016, 3023, 3023, 3025, 3038, 3061, 3066, 3074, 3075, 3081, 3093, 3148, 3179, 3190, 3203
Zero-point energy: 764 kJ/mol
Entropy at 298.15 K (vibrations below 60 cm^-1 counted as 60): 487.4 J/(mol K)
Rotational constants (GHz): 1.187, 0.219, 0.212

34
c1ncc2ccc(CC3CCCCC3)nc2n1 C14H17N3
C 3.713 1.602 -3.125
N 3.072 1.697 -4.323
C 1.914 1.085 -4.392
C 1.362 0.375 -3.305
C 0.122 -0.297 -3.337
C -0.290 -0.945 -2.207
C 0.536 -0.922 -1.049
C 0.091 -1.594 0.218
C -0.298 -0.581 1.299
C -1.508 0.255 0.887
C -1.900 1.248 1.976
C -2.162 0.539 3.300
C -0.957 -0.296 3.718
C -0.570 -1.286 2.624
N 1.697 -0.300 -1.000
C 2.117 0.346 -2.114
N 3.317 0.979 -2.042
H 4.668 2.108 -3.073
H 1.375 1.140 -5.332
H -0.475 -0.290 -4.239
H -1.231 -1.474 -2.174
H -0.754 -2.255 0.016
H 0.918 -2.203 0.586
H 0.556 0.092 1.433
H -2.351 -0.419 0.692
H -1.303 0.785 -0.046
H -2.780 1.815 1.668
H -1.088 1.969 2.109
H -2.408 1.266 4.076
H -3.032 -0.116 3.191
H -1.165 -0.826 4.648
H -0.110 0.368 3.912
H 0.310 -1.859 2.923
H -1.386 -2.005 2.481

**c1ncc2ccc(CCC[C@H]3CCC[C@H]4CC[C@H]4C3)cc2n1, C20H26N2**

Vibrational wavenumbers, cm⁻¹: 15, 27, 40, 46, 76, 110, 134, 148, 181, 191, 217, 248, 269, 292, 301, 313, 317, 378, 390, 392, 422, 424, 467, 481, 501, 511, 529, 549, 576, 634, 663, 685, 707, 755, 768, 797, 805, 813, 819, 850, 864, 875, 882, 904, 911, 920, 927, 940, 948, 960, 968, 984, 984, 986, 1007, 1023, 1040, 1048, 1067, 1073, 1096, 1100, 1104, 1124, 1131, 1158, 1162, 1180, 1183, 1200, 1222, 1227, 1230, 1236, 1251, 1262, 1266, 1270, 1279, 1284, 1293, 1296, 1309, 1318, 1342, 1343, 1350, 1362, 1369, 1379, 1388, 1396, 1398, 1400, 1402, 1411, 1412, 1442, 1481, 1483, 1483, 1485, 1489, 1490, 1497, 1498, 1503, 1509, 1526, 1606, 1626, 1672, 3002, 3005, 3007, 3010, 3013, 3027, 3029, 3035, 3040, 3045, 3050, 3052, 3054, 3057, 3058, 3059, 3067, 3075, 3088, 3105, 3121, 3147, 3170, 3186, 3190, 3190
Zero-point energy: 1112 kJ/mol
Entropy at 298.15 K (vibrations below 60 cm^-1 counted as 60): 580.0 J/(mol K)
Rotational constants (GHz): 0.329, 0.308, 0.204

48
c1ncc2ccc(CCC[C@H]3CCC[C@H]4CC[C@H]4C3)cc2n1 C20H26N2
C -3.371 -0.621 2.364
N -2.532 -1.179 3.279
C -1.550 -1.898 2.787
C -1.353 -2.082 1.401
C -0.294 -2.838 0.845
C -0.154 -2.906 -0.515
C -1.049 -2.224 -1.383
C -0.749 -2.178 -2.853
C 0.434 -1.251 -3.180
C 0.220 0.202 -2.740
C 0.665 0.516 -1.305
C 2.192 0.596 -1.228
C 2.791 0.522 0.174
C 2.319 1.591 1.160
C 0.913 1.354 1.683
C 0.412 2.447 2.658
C -0.377 3.088 1.496
C -0.238 1.761 0.719
C 0.014 1.802 -0.777
C -2.110 -1.531 -0.850
C -2.278 -1.442 0.550
N -3.308 -0.707 1.058
H -4.183 -0.037 2.777
H -0.867 -2.356 3.495
H 0.402 -3.342 1.503
H 0.667 -3.465 -0.947
H -0.522 -3.183 -3.214
H -1.632 -1.829 -3.391
H 0.594 -1.292 -4.259
H 1.342 -1.651 -2.721
H 0.754 0.873 -3.419
H -0.842 0.444 -2.849
H 0.341 -0.304 -0.659
H 2.509 1.526 -1.712
H 2.627 -0.216 -1.818
H 3.877 0.578 0.081
H 2.569 -0.462 0.602
H 2.391 2.582 0.701
H 2.998 1.601 2.017
H 0.848 0.331 2.063
H 1.177 3.054 3.141
H -0.250 2.039 3.419
H -1.383 3.447 1.705
H 0.188 3.887 1.014
H -1.103 1.125 0.920
H -0.939 1.973 -1.284
H 0.649 2.659 -1.025
H -2.812 -1.003 -1.481

**c1ncc2ccc(CCC[C@H]3CCC[C@H]4CC[C@@H]4C3)cc2n1, C20H26N2**

Vibrational wavenumbers, cm⁻¹: 16, 18, 36, 48, 74, 103, 142, 154, 176, 181, 207, 240, 270, 277, 312, 317, 321, 349, 395, 399, 416, 440, 458, 475, 481, 520, 533, 550, 578, 639, 641, 684, 735, 756, 770, 798, 801, 806, 825, 834, 845, 857, 880, 906, 913, 921, 936, 942, 946, 954, 962, 971, 984, 1007, 1008, 1032, 1050, 1069, 1077, 1085, 1094, 1100, 1121, 1129, 1142, 1159, 1166, 1174, 1182, 1209, 1216, 1229, 1232, 1239, 1254, 1262, 1265, 1271, 1285, 1290, 1302, 1310, 1313, 1314, 1332, 1341, 1348, 1356, 1380, 1382, 1389, 1390, 1399, 1400, 1407, 1413, 1416, 1441, 1483, 1485, 1486, 1487, 1490, 1492, 1496, 1500, 1508, 1510, 1527, 1607, 1627, 1674, 3001, 3004, 3008, 3008, 3013, 3016, 3018, 3026, 3030, 3038, 3047, 3051, 3053, 3054, 3056, 3061, 3067, 3069, 3089, 3110, 3122, 3148, 3167, 3186, 3189, 3190
Zero-point energy: 1112 kJ/mol
Entropy at 298.15 K (vibrations below 60 cm^-1 counted as 60): 586.6 J/(mol K)
Rotational constants (GHz): 0.744, 0.097, 0.089

48
c1ncc2ccc(CCC[C@H]3CCC[C@H]4CC[C@@H]4C3)cc2n1 C20H26N2
C 2.195 6.306 3.246
N 1.562 7.108 2.347
C 0.918 6.488 1.386
C 0.872 5.082 1.276
C 0.187 4.391 0.249
C 0.208 3.022 0.225
C 0.907 2.278 1.213
C 0.865 0.778 1.163
C -0.474 0.232 1.665
C -0.535 -1.292 1.673
C -0.351 -1.964 0.309
C -0.437 -3.494 0.464
C 0.462 -4.295 -0.487
C 0.004 -4.360 -1.943
C -0.296 -2.996 -2.519
C -0.945 -2.847 -3.913
C -1.782 -1.680 -3.339
C -1.522 -2.266 -1.935
C -1.337 -1.383 -0.717
C 1.574 2.943 2.214
C 1.569 4.356 2.264
N 2.239 4.997 3.264
H 2.723 6.824 4.036
H 0.405 7.104 0.654
H -0.342 4.954 -0.509
H -0.311 2.487 -0.561
H 1.674 0.367 1.770
H 1.035 0.450 0.135
H -1.281 0.641 1.052
H -0.642 0.603 2.678
H -1.502 -1.606 2.081
H 0.228 -1.672 2.358
H 0.663 -1.744 -0.040
H -0.132 -3.742 1.483
H -1.477 -3.824 0.373
H 0.554 -5.314 -0.106
H 1.466 -3.861 -0.446
H -0.906 -4.965 -2.011
H 0.766 -4.871 -2.538
H 0.583 -2.345 -2.457
H -0.298 -2.649 -4.764
H -1.575 -3.710 -4.135
H -1.261 -0.730 -3.461
H -2.812 -1.569 -3.673
H -2.283 -3.026 -1.734
H -0.976 -0.400 -1.037
H -2.303 -1.212 -0.231
H 2.118 2.408 2.980

**c1ncc2ccc(CCCC3CCCCC3)cc2n1, C17H22N2**

Vibrational wavenumbers, cm⁻¹: 17, 25, 37, 68, 93, 123, 176, 182, 232, 236, 275, 304, 333, 353, 394, 394, 413, 431, 442, 464, 480, 508, 539, 549, 585, 635, 681, 706, 757, 797, 798, 806, 812, 826, 855, 879, 887, 907, 916, 929, 936, 947, 962, 966, 985, 999, 1008, 1014, 1056, 1066, 1081, 1097, 1104, 1125, 1131, 1148, 1159, 1165, 1184, 1211, 1224, 1238, 1270, 1275, 1292, 1294, 1296, 1311, 1330, 1342, 1347, 1357, 1372, 1382, 1386, 1387, 1390, 1401, 1405, 1411, 1413, 1442, 1482, 1483, 1487, 1491, 1492, 1495, 1497, 1502, 1510, 1527, 1607, 1628, 1674, 2998, 3002, 3009, 3015, 3017, 3018, 3022, 3034, 3040, 3053, 3062, 3066, 3072, 3074, 3079, 3080, 3091, 3149, 3172, 3188, 3189, 3190
Zero-point energy: 947 kJ/mol
Entropy at 298.15 K (vibrations below 60 cm^-1 counted as 60): 535.4 J/(mol K)
Rotational constants (GHz): 0.664, 0.199, 0.168

41
c1ncc2ccc(CCCC3CCCCC3)cc2n1 C17H22N2
C -3.868 -2.378 -2.161
N -4.677 -2.947 -1.227
C -4.127 -3.171 -0.057
C -2.784 -2.846 0.233
C -2.167 -3.072 1.486
C -0.860 -2.710 1.673
C -0.104 -2.112 0.628
C 1.312 -1.684 0.899
C 1.391 -0.543 1.920
C 0.604 0.703 1.523
C 0.999 1.339 0.192
C 0.103 2.542 -0.100
C 0.457 3.211 -1.422
C 1.924 3.627 -1.446
C 2.828 2.432 -1.168
C 2.468 1.756 0.152
C -0.694 -1.904 -0.595
C -2.043 -2.262 -0.815
N -2.611 -2.031 -2.032
H -4.329 -2.196 -3.123
H -4.749 -3.626 0.706
H -2.738 -3.528 2.284
H -0.386 -2.880 2.630
H 1.880 -2.536 1.280
H 1.781 -1.383 -0.038
H 2.440 -0.292 2.082
H 1.012 -0.900 2.881
H -0.461 0.455 1.484
H 0.717 1.454 2.311
H 0.835 0.611 -0.611
H -0.943 2.226 -0.100
H 0.217 3.267 0.714
H -0.187 4.075 -1.593
H 0.270 2.510 -2.241
H 2.092 4.390 -0.680
H 2.177 4.079 -2.406
H 3.875 2.740 -1.159
H 2.719 1.706 -1.980
H 3.115 0.890 0.309
H 2.659 2.448 0.980
H -0.147 -1.459 -1.416

**c1ncc2ccc(OC[C@H]3CCNCN3)cc2n1, C13H16N4O**

Vibrational wavenumbers, cm⁻¹: 27, 39, 57, 98, 140, 157, 184, 215, 248, 262, 299, 363, 371, 398, 436, 472, 475, 489, 514, 547, 556, 570, 627, 644, 682, 750, 794, 802, 803, 826, 830, 855, 874, 890, 939, 946, 952, 976, 982, 998, 1003, 1009, 1049, 1064, 1072, 1104, 1133, 1146, 1166, 1172, 1192, 1206, 1239, 1240, 1266, 1273, 1282, 1297, 1310, 1349, 1354, 1364, 1380, 1389, 1394, 1413, 1416, 1437, 1457, 1474, 1483, 1489, 1496, 1504, 1505, 1512, 1530, 1615, 1629, 1669, 2931, 2961, 3020, 3028, 3031, 3076, 3082, 3099, 3104, 3149, 3184, 3189, 3210, 3232, 3510, 3519
Zero-point energy: 751 kJ/mol
Entropy at 298.15 K (vibrations below 60 cm^-1 counted as 60): 503.9 J/(mol K)
Rotational constants (GHz): 1.471, 0.153, 0.143

34
c1ncc2ccc(OC[C@H]3CCNCN3)cc2n1 C13H16N4O
C -0.998 -3.842 4.026
N -0.548 -5.040 3.573
C -0.059 -5.037 2.352
C 0.000 -3.880 1.554
C 0.522 -3.849 0.237
C 0.537 -2.679 -0.463
C 0.030 -1.486 0.122
O 0.101 -0.400 -0.679
C -0.408 0.826 -0.161
C -0.189 1.887 -1.208
C -0.782 3.217 -0.763
C -0.445 4.301 -1.784
N 0.980 4.372 -2.094
C 1.481 3.070 -2.469
N 1.239 2.071 -1.429
C -0.483 -1.485 1.398
C -0.501 -2.694 2.130
N -1.007 -2.692 3.395
H -1.399 -3.847 5.031
H 0.308 -5.981 1.964
H 0.906 -4.759 -0.205
H 0.926 -2.623 -1.469
H 0.129 1.091 0.753
H -1.473 0.718 0.060
H -0.701 1.567 -2.131
H -0.354 3.483 0.207
H -1.864 3.127 -0.644
H -0.779 5.278 -1.438
H -0.972 4.092 -2.719
H 1.483 4.683 -1.272
H 0.989 2.799 -3.414
H 2.553 3.131 -2.646
H 1.655 1.185 -1.691
H -0.877 -0.602 1.874